Reaction thermochemistry (calculated, isolated molecules, 298.15 K, ±0.5 to 1.2 kcal/mol)

reaction: reaction enthalpy (kcal/mol) | Gibbs energy of reaction (kcal/mol)
- Nc1ncncn1 + O[N+](=O)[O-] (nitric acid) → Nc1ncnc([N+](=O)[O-])n1 + O (water): -23.9 | -22.9
- O=C(O)c1cc(Br)[nH]n1 + ClCl (chlorine) → O=C(O)c1n[nH]c(Br)c1Cl + Cl (hydrogen chloride): -22.8 | -22.4
- C[Si](C)(C)CC(CCCc1cncnc1)Oc1ncoc1F + ClCl (chlorine) → C[Si](C)(C)CC(CCCc1cncnc1Cl)Oc1ncoc1F + Cl (hydrogen chloride): -30.4 | -29.3
- CSN1CC(C(C)=O)CC1=O + ClCl (chlorine) → CSN1CC(C(C)=O)C(Cl)C1=O + Cl (hydrogen chloride): -27.1 | -26.3
- NCC(CN)C1CC1 + C (methane) → CC1CC1 (methylcyclopropane) + NCCCN: 4.6 | 2.5
- O=Cc1cccc(OCBr)c1 + [H][H] (hydrogen) → OCc1cccc(OCBr)c1: -14.0 | -5.7
- O=C(O)CC(O)C(=O)Cc1ccco1 + C (methane) → CC(=O)C(O)CC(=O)O + Cc1ccco1 (2-methylfuran): 1.3 | -1.7
- CN=CCC1CC1 + [H][H] (hydrogen) → CCCCC=NC: -35.9 | -27.9